Conformers, calculated (isolated molecules, atoms numbered as in the SMILES, hydrogens last, machine-learned potential, ±0.4 kJ/mol)

N=C(N)CB(O)O

conformer  shape                                                                                                                      energy above the lowest (kJ/mol)
1          N1-C2-N3-H9 13°; N1-C2-C4-B5 109°; C2-C4-B5-O6 26°; C4-B5-O6-H13 -1°; C4-B5-O7-H14 -178°                                   0.0
2          N1-C2-N3-H9 15°; N1-C2-C4-B5 76°; C2-C4-B5-O6 162°; C4-B5-O6-H13 178°; C4-B5-O7-H14 3°                                     4.3
3          N1-C2-N3-H9 14°; N1-C2-C4-B5 -116°; C2-C4-B5-O6 -54°; C4-B5-O6-H13 180°; C4-B5-O7-H14 -2°; hydrogen bond N3-H···O6 2.23 Å  11.2

N=C(N)CC1CCC1

conformer  shape                                                  energy above the lowest (kJ/mol)
1          N1-C2-N3-H10 15°; N1-C2-C4-C5 105°; C2-C4-C5-C6 -171°  0.0
2          N1-C2-N3-H10 14°; N1-C2-C4-C5 85°; C2-C4-C5-C6 68°     1.5
3          N1-C2-N3-H10 -15°; N1-C2-C4-C5 86°; C2-C4-C5-C6 -58°   2.6
4          N1-C2-N3-H10 -19°; N1-C2-C4-C5 108°; C2-C4-C5-C6 74°   4.9
5          N1-C2-N3-H10 18°; N1-C2-C4-C5 106°; C2-C4-C5-C6 -168°  5.0

N=C(N)CCN

conformer  shape                                                                                                     energy above the lowest (kJ/mol)
1          N1-C2-N3-H8 -155°; N1-C2-C4-C5 122°; C2-C4-C5-N6 72°; C4-C5-N6-H14 -171°; hydrogen bond N3-H···N6 2.12 Å  0.0
2          N1-C2-N3-H8 157°; N1-C2-C4-C5 -123°; C2-C4-C5-N6 -73°; C4-C5-N6-H14 172°; hydrogen bond N3-H···N6 2.10 Å  1.7
3          N1-C2-N3-H8 20°; N1-C2-C4-C5 -4°; C2-C4-C5-N6 -67°; C4-C5-N6-H14 72°                                      4.2
4          N1-C2-N3-H8 156°; N1-C2-C4-C5 105°; C2-C4-C5-N6 68°; C4-C5-N6-H14 -72°                                    4.9
5          N1-C2-N3-H8 14°; N1-C2-C4-C5 106°; C2-C4-C5-N6 179°; C4-C5-N6-H14 -176°                                   10.5

N=C(N)CCl

conformer  shape                                 energy above the lowest (kJ/mol)
1          N1-C2-N3-H7 -153°; N1-C2-C4-Cl5 138°  0.0
2          N1-C2-N3-H7 -156°; N1-C2-C4-Cl5 136°  1.3
3          N1-C2-N3-H7 14°; N1-C2-C4-Cl5 -4°     2.6